Deprotonation enthalpies, calculated (isolated molecules, 298.15 K, ±0.02 eV):

**CN1CCC(O)CC1**

{"ion_formed": "CN1CCC([O-])CC1", "atom": "O", "deprotonation_enthalpy_ev": 16.173}

**CC(C)C(C)C(=O)O**

{"ion_formed": "CC(C)C(C)C(=O)[O-]", "atom": "O", "deprotonation_enthalpy_ev": 14.942}
{"ion_formed": "C[C-](C(=O)O)C(C)C", "atom": "C", "deprotonation_enthalpy_ev": 16.017}

**C=CC1(C=O)SCCC1(COC(F)(F)F)C(N)=O**

{"ion_formed": "C=CC1(C=O)SCCC1(COC(F)(F)F)C([NH-])=O", "atom": "N", "deprotonation_enthalpy_ev": 14.772}